# Enthalpies of isomers, computed (isolated molecules, 298.15 K)

## C6H10F3NOS (±0.9 kJ/mol)

{"isomer": "CO/C(CSC)=N\\CC(F)(F)F", "enthalpy_above_the_lowest_of_these_kj_per_mol": 10}
{"isomer": "CO/C(CSC)=N/CC(F)(F)F", "enthalpy_above_the_lowest_of_these_kj_per_mol": 0}

## C3H7NO3S (±1.5 kJ/mol)

{"isomer": "NS(=O)(=O)[C@H]1CCO1", "enthalpy_above_the_lowest_of_these_kj_per_mol": 166}
{"isomer": "C[C@H](N=O)S(C)(=O)=O", "enthalpy_above_the_lowest_of_these_kj_per_mol": 298}
{"isomer": "C[S@](=O)NCC(=O)O", "enthalpy_above_the_lowest_of_these_kj_per_mol": 67}
{"isomer": "CSCOC[N+](=O)[O-]", "enthalpy_above_the_lowest_of_these_kj_per_mol": 353}
{"isomer": "O=C(NCO)OCS", "enthalpy_above_the_lowest_of_these_kj_per_mol": 0}
{"isomer": "CO[C@H](NS)C(=O)O", "enthalpy_above_the_lowest_of_these_kj_per_mol": 93}

## C10H9F3N2O2 (±1.1 kJ/mol)

{"isomer": "Nc1ccc(/C=N/C(=O)COC(F)(F)F)cc1", "enthalpy_above_the_lowest_of_these_kj_per_mol": 0}
{"isomer": "Nc1ccc(/C=N\\C(=O)COC(F)(F)F)cc1", "enthalpy_above_the_lowest_of_these_kj_per_mol": 14}

## C6H10OS (±0.8 kJ/mol)

{"isomer": "CC(=O)C/C=C\\CS", "enthalpy_above_the_lowest_of_these_kj_per_mol": 4}
{"isomer": "CC(=O)C/C=C/CS", "enthalpy_above_the_lowest_of_these_kj_per_mol": 0}

## C8H15N3O (±0.9 kJ/mol)

{"isomer": "CC(=O)[C@H]1C[C@H]2NC[C@H](N)[C@H]2N1", "enthalpy_above_the_lowest_of_these_kj_per_mol": 5}
{"isomer": "CC(=O)[C@H]1C[C@H]2NC[C@@H](N)[C@H]2N1", "enthalpy_above_the_lowest_of_these_kj_per_mol": 0}
{"isomer": "CC(=O)[C@H]1C[C@H]2NC[C@H](N)[C@@H]2N1", "enthalpy_above_the_lowest_of_these_kj_per_mol": 46}
{"isomer": "CC(=O)[C@H]1C[C@H]2NC[C@@H](N)[C@@H]2N1", "enthalpy_above_the_lowest_of_these_kj_per_mol": 49}

## C13H13NO2S2 (±1.2 kJ/mol)

{"isomer": "C=C[C@H](S/C=C/c1ccc(C#N)cc1)S(C)(=O)=O", "enthalpy_above_the_lowest_of_these_kj_per_mol": 0}
{"isomer": "C=C[C@H](S/C=C\\c1ccc(C#N)cc1)S(C)(=O)=O", "enthalpy_above_the_lowest_of_these_kj_per_mol": 5}